Calculated conformers (gas phase, atoms numbered as in the SMILES, hydrogens last, from a machine-learned potential, ±0.1 kcal/mol)

C#CCCN(C)/C=C\OC(F)(F)F

conformer: shape | relative energy (kcal/mol)
- 1: C2-C3-C4-N5 -179°; C3-C4-N5-C6 -70°; C4-N5-C7-C8 -154°; C7-C8-O9-C10 118°; C8-O9-C10-F11 -64° | 0.00
- 2: C2-C3-C4-N5 180°; C3-C4-N5-C6 -72°; C4-N5-C7-C8 -152°; C7-C8-O9-C10 -122°; C8-O9-C10-F11 -177° | 0.31
- 3: C2-C3-C4-N5 69°; C3-C4-N5-C6 -87°; C4-N5-C7-C8 12°; C7-C8-O9-C10 115°; C8-O9-C10-F11 178° | 0.37
- 4: C2-C3-C4-N5 63°; C3-C4-N5-C6 -108°; C4-N5-C7-C8 -15°; C7-C8-O9-C10 -132°; C8-O9-C10-F11 -59° | 0.93
- 5: C2-C3-C4-N5 179°; C3-C4-N5-C6 -104°; C4-N5-C7-C8 -19°; C7-C8-O9-C10 -129°; C8-O9-C10-F11 -59° | 1.31

C#CCCN(C)/C=C\[Si](C)(C)C

- 1: C2-C3-C4-N5 -180°; C3-C4-N5-C6 -71°; C4-N5-C7-C8 -160°; C7-C8-Si9-C10 175° | 0.00
- 2: C2-C3-C4-N5 -176°; C3-C4-N5-C6 74°; C4-N5-C7-C8 -23°; C7-C8-Si9-C10 -167° | 0.17
- 3: C2-C3-C4-N5 59°; C3-C4-N5-C6 62°; C4-N5-C7-C8 163°; C7-C8-Si9-C10 -166° | 0.51
- 4: C2-C3-C4-N5 -69°; C3-C4-N5-C6 81°; C4-N5-C7-C8 162°; C7-C8-Si9-C10 -54° | 0.63
- 5: C2-C3-C4-N5 66°; C3-C4-N5-C6 -85°; C4-N5-C7-C8 -157°; C7-C8-Si9-C10 -68° | 0.68

C#CCN(C)C=C

- 1: C2-C3-N4-C5 -64°; C3-N4-C6-C7 -148° | 0.00
- 2: C2-C3-N4-C5 -68°; C3-N4-C6-C7 7° | 0.48

C#CCN(C)/C=C/C

- 1: C2-C3-N4-C5 -64°; C3-N4-C6-C7 -144° | 0.00
- 2: C2-C3-N4-C5 67°; C3-N4-C6-C7 -6° | 0.46

C#CCN(C)/C=C\C

- 1: C2-C3-N4-C5 -63°; C3-N4-C6-C7 69° | 0.00
- 2: C2-C3-N4-C5 67°; C3-N4-C6-C7 69° | 0.62
- 3: C2-C3-N4-C5 65°; C3-N4-C6-C7 152° | 1.00
- 4: C2-C3-N4-C5 -173°; C3-N4-C6-C7 -105° | 1.58

C#CCN(C)/C=C/C(F)(F)F

- 1: C2-C3-N4-C5 -66°; C3-N4-C6-C7 -153°; C6-C7-C8-F9 -126° | 0.00
- 2: C2-C3-N4-C5 73°; C3-N4-C6-C7 -6°; C6-C7-C8-F9 -2° | 0.35